Conformers (computed, isolated molecules, atoms numbered as in the SMILES, hydrogens last, ±0.4 kJ/mol)

C#C[C@H]1CCOC[C@H]1S(N)(=O)=O:

conformer: shape, relative energy (kJ/mol)
- 1: C7-C8-S9-N10 49°; C8-S9-N10-H22 96°; C2 on C3 axial; S9 on C8 equatorial, 0.0
- 2: C7-C8-S9-N10 -72°; C8-S9-N10-H22 124°; C2 on C3 axial; S9 on C8 equatorial, 4.6
- 3: C7-C8-S9-N10 162°; C8-S9-N10-H22 126°; C2 on C3 axial; S9 on C8 equatorial, 5.6
- 4: C7-C8-S9-N10 -155°; C8-S9-N10-H22 -96°; C2 on C3 equatorial; S9 on C8 axial, 10.7
- 5: C7-C8-S9-N10 82°; C8-S9-N10-H22 131°; C2 on C3 equatorial; S9 on C8 axial, 16.9

C#C[C@H]1CCOC[C@@H]1S(N)(=O)=O:

- 1: C7-C8-S9-N10 160°; C8-S9-N10-H22 95°; C2 on C3 equatorial; S9 on C8 equatorial, 0.0
- 2: C7-C8-S9-N10 -68°; C8-S9-N10-H22 -156°; C2 on C3 axial; S9 on C8 axial, 2.9
- 3: C7-C8-S9-N10 -56°; C8-S9-N10-H22 47°; C2 on C3 axial; S9 on C8 axial, 3.1
- 4: C7-C8-S9-N10 166°; C8-S9-N10-H22 -107°; C2 on C3 axial; S9 on C8 axial, 4.9
- 5: C7-C8-S9-N10 56°; C8-S9-N10-H22 -118°; C2 on C3 axial; S9 on C8 axial, 5.6

C#C[C@H]1CCS[C@@]1(C)N(C)CCCCc1cncnn1:

- 1: S6-C7-N9-C10 172°; C7-N9-C11-C12 151°; N9-C11-C12-C13 -62°; C11-C12-C13-C14 85°; C12-C13-C14-C15 -168°, 0.0
- 2: S6-C7-N9-C10 65°; C7-N9-C11-C12 -106°; N9-C11-C12-C13 -65°; C11-C12-C13-C14 157°; C12-C13-C14-C15 -74°, 1.1
- 3: S6-C7-N9-C10 67°; C7-N9-C11-C12 -163°; N9-C11-C12-C13 48°; C11-C12-C13-C14 55°; C12-C13-C14-C15 58°, 1.3
- 4: S6-C7-N9-C10 -62°; C7-N9-C11-C12 167°; N9-C11-C12-C13 -62°; C11-C12-C13-C14 79°; C12-C13-C14-C15 -178°, 4.4
- 5: S6-C7-N9-C10 67°; C7-N9-C11-C12 142°; N9-C11-C12-C13 -72°; C11-C12-C13-C14 72°; C12-C13-C14-C15 56°, 8.7

C#C[C@H]1CCS[C@H]1C(=O)OC:

- 1: S6-C7-C8-O9 82°; C7-C8-O10-C11 176°, 0.0
- 2: S6-C7-C8-O9 -111°; C7-C8-O10-C11 179°, 2.6
- 3: S6-C7-C8-O9 -1°; C7-C8-O10-C11 -178°, 7.8
- 4: S6-C7-C8-O9 156°; C7-C8-O10-C11 -178°, 8.9
- 5: S6-C7-C8-O9 -177°; C7-C8-O10-C11 179°, 9.0